# Reaction enthalpies from bond strengths, calculated (isolated molecules, 298.15 K, bond dissociation enthalpies in kcal/mol, from a machine-learned potential, ±0.5 kcal/mol)

N#CCC1COC(=O)C1 + ClCl → N#CCC1(Cl)COC(=O)C1 + Cl; broken C-H in N#CCC1COC(=O)C1 98.8, Cl-Cl in ClCl 57.8; formed C-Cl in N#CCC1(Cl)COC(=O)C1 82.3, H-Cl in Cl 103.0; ΔH 156.6 - 185.3 = -28.7 kcal/mol